Isomers (computed, gas phase, 298.15 K)

**C17H28OS (±1.2 kJ/mol)**

isomer: enthalpy above the lowest of these (kJ/mol)
C#C[C@@]1(CCO)CCCC[C@H]1SCC1CCCCC1: 0
C#C[C@@]1(CCO)CCCC[C@@H]1SCC1CCCCC1: 6

**C7H5F3N2O (±2 kJ/mol)**

NC(=O)c1ncccc1C(F)(F)F: 0
CC(=O)c1cnc(C(F)(F)F)nc1: 72
CC(=O)c1ncc(C(F)(F)F)cn1: 76

**C7H17NSi (±0.8 kJ/mol)**

C[Si](C)(C)[C@@H]1CC[C@H]1N: 0
C[Si](C)(C)[C@@H]1CC[C@@H]1N: 3

**C6H7N3O3 (±2 kJ/mol)**

COc1cc(C(=O)O)nc(N)n1: 0
CC(=O)Nc1coc(C(N)=O)n1: 28

**C8H11NO2S2 (±2 kJ/mol)**

CSc1cc(N)cc(S(C)(=O)=O)c1: 0
O=S(=O)(c1ccns1)C1CCCC1: 48

**C9H14O3 (±0.9 kJ/mol)**

CC(C)CC(=O)/C=C(\O)[C@@H]1CO1: 0
CC(C)CC(=O)/C=C(/O)[C@@H]1CO1: 25

**C7H10N2O (±0.8 kJ/mol)**

CN(C)[C@@H](C=O)/C=C\C#N: 0
CN(C)[C@@H](C=O)/C=C/C#N: 5

**C7H8ClF3S (±0.9 kJ/mol)**

C=C[C@@H](CCl)S/C=C/C(F)(F)F: 0
C=C[C@@H](CCl)S/C=C\C(F)(F)F: 7